## Computed electron affinities of radicals (isolated molecules, 298.15 K, ±0.02 eV)

radical	anion	electron affinity (eV)
CC(=O)OC1CC([NH])CO1	CC(=O)OC1CC([NH-])CO1	1.293
[CH2]C(=O)OC1CC(N)CO1	[CH2-]C(=O)OC1CC(N)CO1	2.010
C=CC1([S])CC1	C=CC1([S-])CC1	2.099
CC(C)CC=CC(=O)[CH]Br	CC(C)CC=CC(=O)[CH-]Br	2.247
[N-]=[N+]=CC=CC[S]	[N-]=[N+]=CC=CC[S-]	2.286
[CH2]C(=O)c1cc(N(C)C)no1	[CH2-]C(=O)c1cc(N(C)C)no1	2.322
O=C1OCC(C(=O)O)[C]1c1ccco1	O=C1OCC(C(=O)O)[C-]1c1ccco1	2.330
[O]Cc1cocc1C(F)(F)F	[O-]Cc1cocc1C(F)(F)F	2.353
O=C(O)[C]1COC(=O)C1c1ccco1	O=C(O)[C-]1COC(=O)C1c1ccco1	2.436
CC(C)(C)CC([O])CBr	CC(C)(C)CC([O-])CBr	2.643
[O]c1cc(C(=O)O)ccn1	O=C(O)c1ccnc([O-])c1	3.074
[O]C(=O)c1ccnc(O)c1	O=C([O-])c1ccnc(O)c1	3.926
[O]C(=O)C1COC(=O)C1c1ccco1	O=C([O-])C1COC(=O)C1c1ccco1	4.146